Conformers, computed (gas phase, atoms numbered as in the SMILES, hydrogens last, machine-learned potential, ±0.4 kJ/mol)

C#CCNC(=O)CCO:

conformer	shape	relative energy (kJ/mol)
1	C2-C3-N4-C5 -173°; C3-N4-C5-O6 -2°; N4-C5-C7-C8 162°; C5-C7-C8-O9 65°; C7-C8-O9-H18 -60°; hydrogen bond O9-H···O6 2.04 Å	0.00
2	C2-C3-N4-C5 174°; C3-N4-C5-O6 -3°; N4-C5-C7-C8 36°; C5-C7-C8-O9 -71°; C7-C8-O9-H18 179°; hydrogen bond N4-H···O9 2.04 Å	6.63
3	C2-C3-N4-C5 -130°; C3-N4-C5-O6 -3°; N4-C5-C7-C8 -43°; C5-C7-C8-O9 73°; C7-C8-O9-H18 -177°; hydrogen bond N4-H···O9 2.02 Å	6.91
4	C2-C3-N4-C5 -110°; C3-N4-C5-O6 -7°; N4-C5-C7-C8 -47°; C5-C7-C8-O9 73°; C7-C8-O9-H18 -176°; hydrogen bond N4-H···O9 2.03 Å	6.99
5	C2-C3-N4-C5 -75°; C3-N4-C5-O6 169°; N4-C5-C7-C8 179°; C5-C7-C8-O9 63°; C7-C8-O9-H18 -66°; hydrogen bond O9-H···O6 2.11 Å	9.32

C#CCNC(=O)CCl:

conformer	shape	relative energy (kJ/mol)
1	C2-C3-N4-C5 -163°; C3-N4-C5-O6 0°; N4-C5-C7-Cl8 2°	0.00
2	C2-C3-N4-C5 -124°; C3-N4-C5-O6 -2°; N4-C5-C7-Cl8 0°	0.51
3	C2-C3-N4-C5 -74°; C3-N4-C5-O6 167°; N4-C5-C7-Cl8 -69°	19.86
4	C2-C3-N4-C5 -152°; C3-N4-C5-O6 -175°; N4-C5-C7-Cl8 -69°	23.73
5	C2-C3-N4-C5 102°; C3-N4-C5-O6 -172°; N4-C5-C7-Cl8 -71°	25.11

C#CCNC(=O)CNC(C)=O:

conformer	shape	relative energy (kJ/mol)
1	C2-C3-N4-C5 -103°; C3-N4-C5-O6 -8°; N4-C5-C7-N8 -70°; C5-C7-N8-C9 83°; C7-N8-C9-C10 180°; hydrogen bond N4-H···O11 2.00 Å	0.00
2	C2-C3-N4-C5 -143°; C3-N4-C5-O6 -4°; N4-C5-C7-N8 -67°; C5-C7-N8-C9 83°; C7-N8-C9-C10 179°; hydrogen bond N4-H···O11 2.02 Å	1.18
3	C2-C3-N4-C5 -170°; C3-N4-C5-O6 -2°; N4-C5-C7-N8 -65°; C5-C7-N8-C9 83°; C7-N8-C9-C10 178°; hydrogen bond N4-H···O11 2.02 Å	1.59
4	C2-C3-N4-C5 -165°; C3-N4-C5-O6 4°; N4-C5-C7-N8 72°; C5-C7-N8-C9 -83°; C7-N8-C9-C10 -178°; hydrogen bond N4-H···O11 2.04 Å	1.85
5	C2-C3-N4-C5 -115°; C3-N4-C5-O6 0°; N4-C5-C7-N8 69°; C5-C7-N8-C9 -82°; C7-N8-C9-C10 180°; hydrogen bond N4-H···O11 2.03 Å	2.16